Conformers, computed (isolated molecules, atoms numbered as in the SMILES, hydrogens last, from a machine-learned potential, ±0.4 kJ/mol)

**FC(F)[C@]1(NOC(F)(F)F)CCO[C@@H]1/N=C/c1cnsn1**

conformer: shape, relative energy (kJ/mol)
1: F1-C2-C4-N5 170°; C2-C4-N5-O6 74°; C4-N5-O6-C7 -135°; N5-O6-C7-F8 63°; O13-C14-N15-C16 7°, 0.00
2: F1-C2-C4-N5 66°; C2-C4-N5-O6 -84°; C4-N5-O6-C7 138°; N5-O6-C7-F8 -179°; O13-C14-N15-C16 8°, 0.23
3: F1-C2-C4-N5 -72°; C2-C4-N5-O6 -81°; C4-N5-O6-C7 137°; N5-O6-C7-F8 60°; O13-C14-N15-C16 5°, 1.26
4: F1-C2-C4-N5 174°; C2-C4-N5-O6 -87°; C4-N5-O6-C7 144°; N5-O6-C7-F8 -60°; O13-C14-N15-C16 -2°, 3.12
5: F1-C2-C4-N5 58°; C2-C4-N5-O6 -162°; C4-N5-O6-C7 -131°; N5-O6-C7-F8 -63°; O13-C14-N15-C16 114°, 4.30

**CCc1cccc(C(=O)O)c1**

1: C1-C2-C3-C4 -89°; C6-C7-C8-O9 -179°; C7-C8-O10-H20 -180°, 0.00
2: C1-C2-C3-C4 -89°; C6-C7-C8-O9 0°; C7-C8-O10-H20 180°, 0.28
3: C1-C2-C3-C4 3°; C6-C7-C8-O9 0°; C7-C8-O10-H20 180°, 3.70
4: C1-C2-C3-C4 -87°; C6-C7-C8-O9 -159°; C7-C8-O10-H20 7°, 24.25
5: C1-C2-C3-C4 -91°; C6-C7-C8-O9 160°; C7-C8-O10-H20 -7°, 24.27

**O=C(NC1CCCCC1)c1ccccc1[N+](=O)[O-]**

1: O1-C2-N3-C4 -11°; C2-N3-C4-C5 159°; O1-C2-C10-C11 -108°; C14-C15-N16-O17 -148°; N3 on C4 equatorial, 0.00
2: O1-C2-N3-C4 9°; C2-N3-C4-C5 -84°; O1-C2-C10-C11 107°; C14-C15-N16-O17 -30°; N3 on C4 equatorial, 1.93
3: O1-C2-N3-C4 -164°; C2-N3-C4-C5 118°; O1-C2-C10-C11 -93°; C14-C15-N16-O17 -156°; N3 on C4 equatorial, 6.79
4: O1-C2-N3-C4 9°; C2-N3-C4-C5 -67°; O1-C2-C10-C11 107°; C14-C15-N16-O17 -30°; N3 on C4 equatorial, 7.31
5: O1-C2-N3-C4 179°; C2-N3-C4-C5 -112°; O1-C2-C10-C11 -62°; C14-C15-N16-O17 -29°; N3 on C4 equatorial, 9.02

**C=CC[C@H](Br)N=O**

1: C1-C2-C3-C4 114°; C2-C3-C4-Br5 61°; C3-C4-N6-O7 124°, 0.00
2: C1-C2-C3-C4 -113°; C2-C3-C4-Br5 -177°; C3-C4-N6-O7 -127°, 1.01
3: C1-C2-C3-C4 -116°; C2-C3-C4-Br5 -65°; C3-C4-N6-O7 -124°, 1.15
4: C1-C2-C3-C4 116°; C2-C3-C4-Br5 -179°; C3-C4-N6-O7 -129°, 1.28
5: C1-C2-C3-C4 118°; C2-C3-C4-Br5 -68°; C3-C4-N6-O7 -123°, 2.26

**CCOCO[C@]1(C)CO[C@H](N)S1**

1: C1-C2-O3-C4 -177°; C2-O3-C4-O5 63°; O3-C4-O5-C6 72°; C4-O5-C6-C7 168°; O9-C10-N11-H26 -54°; hydrogen bond N11-H···O3 2.21 Å, 0.00
2: C1-C2-O3-C4 -180°; C2-O3-C4-O5 -68°; O3-C4-O5-C6 -85°; C4-O5-C6-C7 175°; O9-C10-N11-H26 56°, 9.51
3: C1-C2-O3-C4 -86°; C2-O3-C4-O5 -73°; O3-C4-O5-C6 -58°; C4-O5-C6-C7 -42°; O9-C10-N11-H26 65°, 11.72
4: C1-C2-O3-C4 85°; C2-O3-C4-O5 64°; O3-C4-O5-C6 73°; C4-O5-C6-C7 168°; O9-C10-N11-H26 -70°; hydrogen bond N11-H···O3 2.18 Å, 13.30
5: C1-C2-O3-C4 85°; C2-O3-C4-O5 69°; O3-C4-O5-C6 78°; C4-O5-C6-C7 -68°; O9-C10-N11-H26 168°, 14.82

**CCOCO[C@]1(C)CO[C@@H](N)S1**

1: C1-C2-O3-C4 180°; C2-O3-C4-O5 68°; O3-C4-O5-C6 81°; C4-O5-C6-C7 -64°; O9-C10-N11-H26 64°, 0.00
2: C1-C2-O3-C4 -87°; C2-O3-C4-O5 76°; O3-C4-O5-C6 85°; C4-O5-C6-C7 -62°; O9-C10-N11-H26 -58°, 5.46
3: C1-C2-O3-C4 -86°; C2-O3-C4-O5 -73°; O3-C4-O5-C6 -83°; C4-O5-C6-C7 174°; O9-C10-N11-H26 67°, 6.04
4: C1-C2-O3-C4 -97°; C2-O3-C4-O5 70°; O3-C4-O5-C6 -151°; C4-O5-C6-C7 -62°; O9-C10-N11-H26 -58°, 9.97
5: C1-C2-O3-C4 -175°; C2-O3-C4-O5 -68°; O3-C4-O5-C6 -157°; C4-O5-C6-C7 -61°; O9-C10-N11-H26 -58°, 12.35